**Conformers, computed (gas phase, atoms numbered as in the SMILES, hydrogens last, ±0.4 kJ/mol)**

CC(C)[C@@H]1CC[C@@H]2C[C@@H](Cl)CC[C@@H]21:

{"conformer": "1", "shape": "C1-C2-C4-C5 -178°", "delta_e_kj_per_mol": 0.00}
{"conformer": "2", "shape": "C1-C2-C4-C5 -174°", "delta_e_kj_per_mol": 9.11}
{"conformer": "3", "shape": "C1-C2-C4-C5 -161°; C6 on C7 equatorial; Cl10 on C9 axial; C4 on C13 axial", "delta_e_kj_per_mol": 10.25}
{"conformer": "4", "shape": "C1-C2-C4-C5 -86°", "delta_e_kj_per_mol": 11.06}

CC(C)[C@@H]1CC[C@@H]2C[C@@H](Cl)CC[C@H]21:

{"conformer": "1", "shape": "C1-C2-C4-C5 -59°; C6 on C7 equatorial; Cl10 on C9 axial; C4 on C13 equatorial", "delta_e_kj_per_mol": 0.00}
{"conformer": "2", "shape": "C1-C2-C4-C5 -159°; C6 on C7 equatorial; Cl10 on C9 axial; C4 on C13 equatorial", "delta_e_kj_per_mol": 4.15}
{"conformer": "3", "shape": "C1-C2-C4-C5 -67°", "delta_e_kj_per_mol": 23.67}
{"conformer": "4", "shape": "C1-C2-C4-C5 -162°", "delta_e_kj_per_mol": 27.36}

CC(C)[C@@H]1CC[C@@H]2C[C@@H](N(C)c3cccc4c3CC4)[C@H]21:

{"conformer": "1", "shape": "C1-C2-C4-C5 -65°; C8-C9-N10-C11 160°; C9-N10-C12-C13 -5°", "delta_e_kj_per_mol": 0.00}
{"conformer": "2", "shape": "C1-C2-C4-C5 63°; C8-C9-N10-C11 -71°; C9-N10-C12-C13 -155°", "delta_e_kj_per_mol": 0.83}
{"conformer": "3", "shape": "C1-C2-C4-C5 -65°; C8-C9-N10-C11 165°; C9-N10-C12-C13 163°", "delta_e_kj_per_mol": 0.90}
{"conformer": "4", "shape": "C1-C2-C4-C5 -60°; C8-C9-N10-C11 -64°; C9-N10-C12-C13 9°", "delta_e_kj_per_mol": 3.52}
{"conformer": "5", "shape": "C1-C2-C4-C5 65°; C8-C9-N10-C11 166°; C9-N10-C12-C13 163°", "delta_e_kj_per_mol": 6.34}

CC(C)[C@@H]1CC[C@@H]2C[C@@H](NS(=O)(=O)c3ccccc3)CC[C@@H]2C1:

{"conformer": "1", "shape": "C1-C2-C4-C5 177°; C8-C9-N10-S11 -88°; C9-N10-S11-O12 52°; N10-S11-C14-C15 95°", "delta_e_kj_per_mol": 0.00}
{"conformer": "2", "shape": "C1-C2-C4-C5 -72°; C8-C9-N10-S11 -82°; C9-N10-S11-O12 30°; N10-S11-C14-C15 110°", "delta_e_kj_per_mol": 3.88}
{"conformer": "3", "shape": "C1-C2-C4-C5 -180°; C8-C9-N10-S11 -147°; C9-N10-S11-O12 -166°; N10-S11-C14-C15 62°", "delta_e_kj_per_mol": 6.16}
{"conformer": "4", "shape": "C1-C2-C4-C5 -175°; C8-C9-N10-S11 60°; C9-N10-S11-O12 27°; N10-S11-C14-C15 -60°", "delta_e_kj_per_mol": 9.48}
{"conformer": "5", "shape": "C1-C2-C4-C5 -55°; C8-C9-N10-S11 -69°; C9-N10-S11-O12 -167°; N10-S11-C14-C15 -84°", "delta_e_kj_per_mol": 9.69}

CC(C)[C@@H]1CC[C@@H]2C[C@H](NS(=O)(=O)c3ccccc3)CC[C@H]2C1:

{"conformer": "1", "shape": "C1-C2-C4-C5 81°; C8-C9-N10-S11 94°; C9-N10-S11-O12 -49°; N10-S11-C14-C15 83°; C2 on C4 axial; C8 on C7 equatorial; C21 on C22 equatorial; C6 on C7 equatorial; N10 on C9 equatorial; C23 on C22 equatorial", "delta_e_kj_per_mol": 0.00}
{"conformer": "2", "shape": "C1-C2-C4-C5 80°; C8-C9-N10-S11 88°; C9-N10-S11-O12 -29°; N10-S11-C14-C15 -109°; C2 on C4 axial; C8 on C7 equatorial; C21 on C22 equatorial; C6 on C7 equatorial; N10 on C9 equatorial; C23 on C22 equatorial", "delta_e_kj_per_mol": 1.71}
{"conformer": "3", "shape": "C1-C2-C4-C5 -61°; C8-C9-N10-S11 102°; C9-N10-S11-O12 -175°; N10-S11-C14-C15 -83°", "delta_e_kj_per_mol": 3.07}
{"conformer": "4", "shape": "C1-C2-C4-C5 177°; C8-C9-N10-S11 145°; C9-N10-S11-O12 -178°; N10-S11-C14-C15 96°", "delta_e_kj_per_mol": 4.69}
{"conformer": "5", "shape": "C1-C2-C4-C5 -61°; C8-C9-N10-S11 88°; C9-N10-S11-O12 -31°; N10-S11-C14-C15 67°", "delta_e_kj_per_mol": 6.75}

CC(C)[C@@H]1CC[C@H]2CC[C@@H]2[C@@H]1N(N)C(C)C:

{"conformer": "1", "shape": "C1-C2-C4-C5 58°; C10-C11-N12-N13 -61°; C11-N12-N13-H36 -146°; C11-N12-C14-C15 41°; C2 on C4 equatorial; C8 on C7 equatorial; C9 on C10 equatorial; N12 on C11 axial", "delta_e_kj_per_mol": 0.00}
{"conformer": "2", "shape": "C1-C2-C4-C5 44°; C10-C11-N12-N13 -34°; C11-N12-N13-H36 41°; C11-N12-C14-C15 163°; C2 on C4 equatorial; C8 on C7 equatorial; C9 on C10 equatorial; N12 on C11 axial", "delta_e_kj_per_mol": 6.40}
{"conformer": "3", "shape": "C1-C2-C4-C5 -80°; C10-C11-N12-N13 -30°; C11-N12-N13-H36 -69°; C11-N12-C14-C15 -55°; C2 on C4 equatorial; C8 on C7 equatorial; C9 on C10 equatorial; N12 on C11 axial", "delta_e_kj_per_mol": 19.52}